## Reaction thermochemistry (computed, gas phase, 298.15 K, ±0.03 eV)

reaction                                                                        type                                                   heat of reaction (eV)  Gibbs energy of reaction (eV)
O=CC1CCN(Cl)C1 + methane (C) → formaldehyde (C=O) + CC1CCN(Cl)C1                exchange of groups with methane                        0.416                  0.375
O=CC1CCN(Cl)C1 + hydrogen ([H][H]) → OCC1CCN(Cl)C1                              hydrogenation of the C=O bond                          -0.836                 -0.423
O=CC1CCN(Cl)C1 + hydrogen cyanide (C#N) → N#CC(O)C1CCN(Cl)C1                    addition of hydrogen cyanide to the carbonyl group     -0.697                 -0.178
O=CC1CCN(Cl)C1 + hydroxylamine (NO) → ON=CC1CCN(Cl)C1 + water (O)               oxime formation                                        -0.573                 -0.499
O=CC1CCN(Cl)C1 + chlorine (ClCl) → O=CC1CC(Cl)N(Cl)C1 + hydrogen chloride (Cl)  chlorination of a saturated carbon                     -1.421                 -1.383
O=CC1CCN(Cl)C1 + hydrogen peroxide (OO) → O=C(O)C1CCN(Cl)C1 + water (O)         oxidation of the C(=O)-H group with hydrogen peroxide  -3.860                 -3.785
O=CC1CCN(Cl)C1 + methanol (CO) → COC(O)C1CCN(Cl)C1                              addition of methanol to the carbonyl group             -0.597                 -0.015
O=CC1CCN(Cl)C1 + chlorine (ClCl) → O=CC1(Cl)CCN(Cl)C1 + hydrogen chloride (Cl)  chlorination of a saturated carbon                     -1.261                 -1.215
O=CC1CCN(O)C1 + hydrogen peroxide (OO) → O=C(O)C1CCN(O)C1 + water (O)           oxidation of the C(=O)-H group with hydrogen peroxide  -3.842                 -3.779
O=CC1CCN(O)C1 + chlorine (ClCl) → O=CC1CC(Cl)N(O)C1 + hydrogen chloride (Cl)    chlorination of a saturated carbon                     -1.416                 -1.373
O=CC1CCN(O)C1 + methanol (CO) → COC(O)C1CCN(O)C1                                addition of methanol to the carbonyl group             -0.545                 0.032
O=CC1CCN(O)C1 + methane (C) → formaldehyde (C=O) + CC1CCN(O)C1                  exchange of groups with methane                        0.480                  0.424
O=CC1CCN(O)C1 + water (O) → OC(O)C1CCN(O)C1                                     hydration of the carbonyl group                        -0.397                 0.129
O=CC1CCN(O)C1 + hydroxylamine (NO) → ON=CC1CCN(O)C1 + water (O)                 oxime formation                                        -0.559                 -0.493
O=CC1CCN(O)C1 + hydrogen cyanide (C#N) → N#CC(O)C1CCN(O)C1                      addition of hydrogen cyanide to the carbonyl group     -0.690                 -0.162
O=CC1CCN(O)C1 + chlorine (ClCl) → O=CC1CCN(O)C1Cl + hydrogen chloride (Cl)      chlorination of a saturated carbon                     -1.347                 -1.314
O=CN1CCC(O)C1 + chlorine (ClCl) → O=CN1CC(O)C(Cl)C1 + hydrogen chloride (Cl)    chlorination of a saturated carbon                     -1.287                 -1.250
O=CN1CCC(O)C1 → O=CN1CC=CC1 + water (O)                                         loss of water                                          0.429                  -0.071
O=CN1CCC(O)C1 → O=CN1C=CCC1 + water (O)                                         loss of water                                          0.326                  -0.190
O=CN1CCC(O)C1 + hydrogen peroxide (OO) → O=C(O)N1CCC(O)C1 + water (O)           oxidation of the C(=O)-H group with hydrogen peroxide  -3.626                 -3.565
O=CN1CCC(O)C1 → O=CN1CCC(=O)C1 + hydrogen ([H][H])                              loss of hydrogen from the alcohol                      0.679                  0.290
O=CN1CCC(O)C1 + chlorine (ClCl) → O=CN1CCC(O)(Cl)C1 + hydrogen chloride (Cl)    chlorination of a saturated carbon                     -1.439                 -1.396
O=CN1CCCC1 + hydrogen peroxide (OO) → O=C(O)N1CCCC1 + water (O)                 oxidation of the C(=O)-H group with hydrogen peroxide  -3.629                 -3.570
O=CN1CCCC1 + chlorine (ClCl) → O=CN1CCC(Cl)C1 + hydrogen chloride (Cl)          chlorination of a saturated carbon                     -1.303                 -1.268
O=CN1CCCC1 + chlorine (ClCl) → O=CN1CCCC1Cl + hydrogen chloride (Cl)            chlorination of a saturated carbon                     -1.439                 -1.412